# Electron affinities of radicals (calculated, gas phase, 298.15 K, ±0.4 kcal/mol)

| radical | anion | electron affinity (kcal/mol) |
| --- | --- | --- |
| CNC1([N]O)CN1 | CNC1([N-]O)CN1 | 17.5 |
| CNC1(N[O])CN1 | CNC1(N[O-])CN1 | 19.8 |
| C[N]C1(NO)CN1 | C[N-]C1(NO)CN1 | 35.2 |
| CNC1(NO)C[N]1 | CNC1(NO)C[N-]1 | 41.8 |